## Computed proton affinities (isolated molecules, 298.15 K, ±0.6 kcal/mol)

### c1ccc2cc(COCc3ccnnc3)ccc2c1

| ion formed | atom | proton affinity (kcal/mol) |
| --- | --- | --- |
| c1ccc2cc(COCc3cc[nH+]nc3)ccc2c1 | N | 230.5 |
| c1ccc2cc(COCc3ccn[nH+]c3)ccc2c1 | N | 229.3 |
| c1ccc2cc(C[OH+]Cc3ccnnc3)ccc2c1 | O | 194.3 |

### O=C(O)N[N+](=O)[O-]

| ion formed | atom | proton affinity (kcal/mol) |
| --- | --- | --- |
| O=[N+]([O-])NC(O)=[OH+] | O | 183.7 |

### CC(=O)c1nc(Cl)co1

| ion formed | atom | proton affinity (kcal/mol) |
| --- | --- | --- |
| CC(=O)c1[nH+]c(Cl)co1 | N | 204.4 |
| CC(=[OH+])c1nc(Cl)co1 | O | 196.2 |

### NS(=O)(=O)C1CCCCC1C(=O)C#CC(O)C1CCCCC1

| ion formed | atom | proton affinity (kcal/mol) |
| --- | --- | --- |
| NS(=O)(=O)C1CCCCC1C(=O)C#CC([OH2+])C1CCCCC1 | O | 210.0 |
| NS(=O)(=O)C1CCCCC1C(=[OH+])C#CC(O)C1CCCCC1 | O | 207.6 |
| NS(=O)(=[OH+])C1CCCCC1C(=O)C#CC(O)C1CCCCC1 | O | 203.9 |

### NCCCCCCC=O

| ion formed | atom | proton affinity (kcal/mol) |
| --- | --- | --- |
| [NH3+]CCCCCCC=O | N | 235.2 |

### O=C(CO[N+](=O)[O-])OCCc1ccccc1

| ion formed | atom | proton affinity (kcal/mol) |
| --- | --- | --- |
| O=[N+]([O-])OCC(=[OH+])OCCc1ccccc1 | O | 195.6 |
| O=C(CO[N+](=O)[O-])[OH+]CCc1ccccc1 | O | 182.4 |

### ON=C(CF)c1ccc(C(F)(F)F)cc1

| ion formed | atom | proton affinity (kcal/mol) |
| --- | --- | --- |
| O[NH+]=C(CF)c1ccc(C(F)(F)F)cc1 | N | 203.9 |
| [OH2+]N=C(CF)c1ccc(C(F)(F)F)cc1 | O | 180.2 |